## Calculated vibrations (isolated molecules, harmonic)

### CN(C)c1sc(SCBr)c(CN)c1CCN[C@]12CCC[C@@H]1OCN2, C16H27BrN4OS2

Frequencies (harmonic, cm-1): 12, 24, 25, 33, 56, 67, 70, 83, 91, 100, 122, 134, 157, 166, 186, 188, 209, 232, 235, 241, 250, 257, 271, 278, 281, 306, 326, 335, 363, 380, 406, 428, 444, 473, 486, 517, 547, 568, 579, 589, 609, 645, 667, 676, 704, 732, 751, 756, 767, 811, 832, 836, 853, 877, 882, 893, 916, 925, 938, 968, 975, 1003, 1012, 1027, 1035, 1052, 1061, 1066, 1072, 1079, 1108, 1117, 1124, 1140, 1145, 1164, 1184, 1185, 1189, 1197, 1202, 1211, 1213, 1234, 1242, 1250, 1263, 1268, 1278, 1290, 1304, 1320, 1332, 1339, 1369, 1372, 1390, 1398, 1416, 1429, 1433, 1439, 1441, 1446, 1468, 1476, 1484, 1491, 1497, 1500, 1503, 1508, 1511, 1520, 1522, 1525, 1533, 1534, 1594, 1659, 2947, 2959, 2975, 3015, 3022, 3051, 3053, 3054, 3059, 3071, 3083, 3084, 3087, 3096, 3100, 3111, 3113, 3123, 3127, 3136, 3138, 3142, 3181, 3485, 3500, 3531, 3582
Zero-point energy: 270.9 kcal/mol
Entropy at 298.15 K (vibrations below 60 cm^-1 counted as 60): 719.9 J/(mol K)
Rotational constants (GHz): 0.345, 0.096, 0.091

### CN(C)c1scc2cnc(N)nc12, C8H10N4S

Frequencies (harmonic, cm-1): 59, 94, 125, 154, 194, 236, 259, 288, 301, 352, 389, 403, 427, 443, 458, 484, 499, 527, 554, 591, 652, 701, 711, 801, 841, 869, 891, 937, 974, 998, 1079, 1121, 1129, 1151, 1174, 1181, 1267, 1277, 1338, 1355, 1387, 1444, 1454, 1463, 1493, 1495, 1502, 1514, 1529, 1539, 1576, 1634, 1661, 2956, 2976, 3084, 3094, 3133, 3151, 3162, 3254, 3599, 3727
Zero-point energy: 113.1 kcal/mol
Entropy at 298.15 K (vibrations below 60 cm^-1 counted as 60): 445.4 J/(mol K)
Rotational constants (GHz): 1.219, 0.585, 0.406

### CN(C)c1sncc1N(C)[C@H]1CC[C@@H](Cl)C1, C11H18ClN3S

Frequencies (harmonic, cm-1): 32, 38, 59, 82, 96, 148, 165, 177, 227, 237, 251, 264, 272, 297, 334, 341, 353, 358, 375, 401, 480, 516, 537, 561, 568, 642, 670, 698, 726, 745, 805, 813, 859, 894, 925, 937, 949, 955, 984, 1016, 1043, 1074, 1080, 1117, 1125, 1141, 1154, 1169, 1176, 1179, 1200, 1228, 1251, 1268, 1280, 1282, 1290, 1322, 1340, 1345, 1355, 1368, 1380, 1437, 1444, 1445, 1465, 1479, 1485, 1487, 1495, 1503, 1505, 1508, 1514, 1521, 1530, 1594, 2973, 2987, 2990, 3034, 3058, 3075, 3078, 3086, 3089, 3095, 3120, 3121, 3127, 3132, 3133, 3144, 3148, 3206
Zero-point energy: 180.1 kcal/mol
Entropy at 298.15 K (vibrations below 60 cm^-1 counted as 60): 535.3 J/(mol K)
Rotational constants (GHz): 0.798, 0.258, 0.223

### CN(C)c1sncc1NC(=O)[C@H]1CO1, C8H11N3O2S

Frequencies (harmonic, cm-1): 31, 54, 70, 80, 110, 148, 173, 205, 236, 244, 254, 283, 306, 374, 427, 450, 488, 505, 548, 581, 678, 688, 730, 745, 767, 801, 859, 902, 918, 935, 953, 1000, 1071, 1080, 1105, 1123, 1157, 1164, 1173, 1184, 1243, 1250, 1257, 1271, 1337, 1399, 1403, 1446, 1453, 1487, 1492, 1504, 1508, 1520, 1528, 1538, 1640, 1758, 2972, 2991, 3093, 3096, 3120, 3142, 3143, 3183, 3223, 3246, 3566
Zero-point energy: 122.1 kcal/mol
Entropy at 298.15 K (vibrations below 60 cm^-1 counted as 60): 493.7 J/(mol K)
Rotational constants (GHz): 0.993, 0.416, 0.318

### CN(C)c1sncc1[Si](C)(C)CNN, C8H18N4SSi

Frequencies (harmonic, cm-1): 32, 49, 75, 93, 104, 117, 139, 154, 166, 183, 192, 197, 204, 233, 236, 255, 275, 310, 330, 356, 376, 390, 427, 454, 552, 577, 660, 670, 697, 704, 738, 742, 778, 810, 820, 840, 860, 880, 913, 920, 950, 992, 1074, 1099, 1122, 1143, 1155, 1178, 1204, 1228, 1256, 1280, 1287, 1293, 1314, 1322, 1332, 1427, 1448, 1460, 1465, 1470, 1472, 1479, 1482, 1492, 1503, 1504, 1520, 1544, 1560, 1679, 2921, 2974, 2991, 3017, 3028, 3030, 3094, 3107, 3107, 3109, 3116, 3126, 3141, 3190, 3192, 3412, 3496, 3548
Zero-point energy: 167.0 kcal/mol
Entropy at 298.15 K (vibrations below 60 cm^-1 counted as 60): 561.0 J/(mol K)
Rotational constants (GHz): 0.647, 0.463, 0.332

### CN([C@H]1[C@H](C(F)F)[C@@H](Br)CCC[C@@H]1O)[C@@]12CCCN[C@@H]1N2, C14H24BrF2N3O

Frequencies (harmonic, cm-1): 28, 43, 53, 63, 91, 114, 135, 143, 150, 168, 187, 206, 215, 228, 233, 251, 275, 303, 313, 316, 339, 360, 375, 399, 442, 443, 466, 499, 520, 543, 550, 583, 593, 619, 668, 688, 704, 730, 733, 778, 825, 855, 882, 889, 913, 913, 926, 942, 960, 979, 990, 1008, 1048, 1063, 1065, 1073, 1093, 1110, 1112, 1125, 1128, 1131, 1142, 1149, 1162, 1171, 1186, 1201, 1213, 1220, 1237, 1241, 1242, 1255, 1274, 1292, 1308, 1315, 1318, 1327, 1349, 1363, 1364, 1375, 1379, 1383, 1387, 1389, 1396, 1402, 1407, 1414, 1444, 1450, 1460, 1470, 1487, 1492, 1499, 1502, 1505, 1508, 1511, 1511, 1526, 2991, 2999, 3016, 3030, 3032, 3038, 3041, 3042, 3061, 3079, 3081, 3083, 3090, 3095, 3103, 3103, 3110, 3115, 3125, 3130, 3185, 3513, 3566, 3579
Zero-point energy: 243.0 kcal/mol
Entropy at 298.15 K (vibrations below 60 cm^-1 counted as 60): 613.9 J/(mol K)
Rotational constants (GHz): 0.427, 0.157, 0.132